Calculated bonds broken and formed (gas phase, 298.15 K, bond dissociation enthalpies in kcal/mol, machine-learned potential, ±0.5 kcal/mol):

COC(O)(CN)C(N)=O + C -> CC(O)(CN)C(N)=O + CO: ΔH 2.6 kcal/mol
  broken: C-O in COC(O)(CN)C(N)=O 80.7, C-H in C 104.7
  formed: C-C in CC(O)(CN)C(N)=O 78.1, O-H in CO 104.7